Heats of reaction (computed, gas phase, 298.15 K, machine-learned potential, ±4 kJ/mol)

reaction	ΔH (kJ/mol)	Gibbs energy of reaction (kJ/mol)	log10 K
Fc1ccc(-c2ccccc2)[nH]1 + nitric acid (O[N+](=O)[O-]) = O=[N+]([O-])c1ccccc1-c1ccc(F)[nH]1 + water (O)	-113	-105	18.4
Fc1ccc(-c2ccccc2)[nH]1 + nitric acid (O[N+](=O)[O-]) = O=[N+]([O-])c1ccc(-c2ccc(F)[nH]2)cc1 + water (O)	-129	-123	21.5